Computed conformers of COC(=O)c1cc2ccc(C)cc2o1 (gas phase, atoms numbered as in the SMILES, hydrogens last, ±0.4 kJ/mol)

conformer: shape | energy above the lowest (kJ/mol)
1: C1-O2-C3-O4 0°; O2-C3-C5-C6 179° | 0.00
2: C1-O2-C3-O4 0°; O2-C3-C5-C6 0° | 0.27